Reaction enthalpies from bond strengths, computed (gas phase, 298.15 K, bond dissociation enthalpies in kJ/mol, ±2 kJ/mol)

CSC1CC(O)CCC1=O + ammonia, N -> NC1CC(O)CCC1=O + methanethiol, CS
Broken: C-S in CSC1CC(O)CCC1=O 273.5, N-H in ammonia, N 448.6
Formed: C-N in NC1CC(O)CCC1=O 334.2, S-H in methanethiol, CS 360.3
ΔH = 722.1 - 694.5 = 27.6 kJ/mol